**Weakest bonds, computed (isolated molecules, 298.15 K, from a machine-learned potential, ±0.4 kcal/mol)**

| molecule | weakest bond | bond dissociation enthalpy (kcal/mol) |
| --- | --- | --- |
| CC(Cl)O[N+](=O)[O-] | N-O | 38.1 |
| CC(C)C(C)OO | O-O | 44.7 |
| COOCC(N)=O | O-O | 38.1 |
| CC(C)CC(O)CN[N+](=O)[O-] | N-N | 50.0 |
| CCC(O)COOC | O-O | 38.5 |
| Cc1ccc(C(=O)OO)cc1 | O-O | 45.3 |